Reaction energies (calculated, isolated molecules, 298.15 K, ±0.9 kcal/mol)

| reaction | type | reaction enthalpy (kcal/mol) |
| --- | --- | --- |
| CP(C)(=O)c1cccc(OC(F)(F)F)c1 + chlorine (ClCl) ⇌ CP(=O)(CCl)c1cccc(OC(F)(F)F)c1 + hydrogen chloride (Cl) | chlorination of a saturated carbon | -23.8 |
| CP(C)(=O)c1cccc(OC(F)(F)F)c1 + nitric acid (O[N+](=O)[O-]) ⇌ CP(C)(=O)c1cc(OC(F)(F)F)ccc1[N+](=O)[O-] + water (O) | nitration of the aromatic ring with nitric acid | -25.5 |
| CP(C)(=O)c1cccc(OC(F)(F)F)c1 + nitric acid (O[N+](=O)[O-]) ⇌ CP(C)(=O)c1cccc(OC(F)(F)F)c1[N+](=O)[O-] + water (O) | nitration of the aromatic ring with nitric acid | -21.2 |
| CP(C)(=O)c1cccc(OC(F)(F)F)c1 + chlorine (ClCl) ⇌ CP(C)(=O)c1cc(OC(F)(F)F)ccc1Cl + hydrogen chloride (Cl) | chlorination of the aromatic ring | -27.5 |
| CP(C)(=O)c1cccc(OC(F)(F)F)c1 + chlorine (ClCl) ⇌ CP(C)(=O)c1cc(Cl)cc(OC(F)(F)F)c1 + hydrogen chloride (Cl) | chlorination of the aromatic ring | -27.8 |